Conformers (computed, gas phase, atoms numbered as in the SMILES, hydrogens last, ±0.4 kJ/mol)

C#C[C@@H]1[C@H](P(C)C)[C@@H]1S(=O)(=O)NC(=O)c1nncs1:

conformer: shape | relative energy (kJ/mol)
1: C3-C4-P5-C6 -156°; C4-C8-S9-O10 124°; C8-S9-N12-C13 -49°; S9-N12-C13-O14 -8°; N12-C13-C15-N16 -5° | 0.00
2: C3-C4-P5-C6 93°; C4-C8-S9-O10 79°; C8-S9-N12-C13 94°; S9-N12-C13-O14 7°; N12-C13-C15-N16 -1° | 1.77
3: C3-C4-P5-C6 178°; C4-C8-S9-O10 -52°; C8-S9-N12-C13 57°; S9-N12-C13-O14 -3°; N12-C13-C15-N16 4° | 4.79
4: C3-C4-P5-C6 79°; C4-C8-S9-O10 -64°; C8-S9-N12-C13 97°; S9-N12-C13-O14 149°; N12-C13-C15-N16 -33° | 17.60

C#C[C@@H]1[C@H](P(C)C)[C@H]1S(=O)(=O)NC(=O)c1nncs1:

1: C3-C4-P5-C6 85°; C4-C8-S9-O10 33°; C8-S9-N12-C13 75°; S9-N12-C13-O14 -9°; N12-C13-C15-N16 0° | 0.00
2: C3-C4-P5-C6 -166°; C4-C8-S9-O10 -98°; C8-S9-N12-C13 -73°; S9-N12-C13-O14 10°; N12-C13-C15-N16 -1° | 6.67
3: C3-C4-P5-C6 -48°; C4-C8-S9-O10 37°; C8-S9-N12-C13 -72°; S9-N12-C13-O14 8°; N12-C13-C15-N16 1° | 11.88
4: C3-C4-P5-C6 56°; C4-C8-S9-O10 -97°; C8-S9-N12-C13 62°; S9-N12-C13-O14 -7°; N12-C13-C15-N16 1° | 12.57
5: C3-C4-P5-C6 -162°; C4-C8-S9-O10 43°; C8-S9-N12-C13 -100°; S9-N12-C13-O14 -144°; N12-C13-C15-N16 28° | 19.61